# Calculated tautomeric equilibria (isolated molecules, 298.15 K, ±0.5 kcal/mol)

tautomer A	tautomer B	ΔH (A to B) (kcal/mol)	ΔG (A to B) (kcal/mol)
CC(=O)CNC(=O)Nc1ccc(C(F)(F)F)cc1	C=C(O)CNC(=O)Nc1ccc(C(F)(F)F)cc1	11.2	12.7
CC(=O)CNC(=O)Nc1ccc(C(F)(F)F)cc1	CC(O)=CN=C(O)Nc1ccc(C(F)(F)F)cc1	21.3	22.3
CC(=O)CNC(=O)Nc1ccc(C(F)(F)F)cc1	C=C(O)CN=C(O)Nc1ccc(C(F)(F)F)cc1	27.7	29.3
CC(=O)CNC(=O)Nc1ccc(C(F)(F)F)cc1	CC(O)=CNC(O)=Nc1ccc(C(F)(F)F)cc1	20.3	21.9
CC(=O)Oc1ccc(Br)o1	C=C(O)Oc1ccc(Br)o1	24.7	24.9
CC(=O)Nc1ccno1	CC(=O)N=C1CC=NO1	15.1	15.6
CC(=O)Nc1ccno1	C=C(O)N=c1cc[nH]o1	40.0	40.9
CC(=O)Nc1ccno1	CC(O)=Nc1ccno1	8.0	8.7
CC(=O)Nc1ccno1	C=C(O)N=C1CC=NO1	33.5	34.4
CC(=O)C1CCN(CO)CC1	C=C(O)C1CCN(CO)CC1	11.4	11.8
CC(=O)C1CCN(CO)CC1	CC(O)=C1CCN(CO)CC1	11.3	11.4
O=C1CCC(Cl)CC1Br	OC1=CCC(Cl)CC1Br	8.0	8.0
O=C1CCC(Cl)CC1Br	OC1=C(Br)CC(Cl)CC1	5.5	5.5
O=Cc1cccc(C(=O)NCF)c1	O=Cc1cccc(C(O)=NCF)c1	10.9	11.1